Conformers, computed (gas phase, atoms numbered as in the SMILES, hydrogens last, ±0.4 kJ/mol)

**c1ccc(NC[C@H]2OCCCC[C@@H]3CCCCO[C@H]32)nc1**

{"conformer": "1", "shape": "C3-C4-N5-C6 -26°; C4-N5-C6-C7 -60°; N5-C6-C7-O8 179°", "delta_e_kj_per_mol": 0.00}
{"conformer": "2", "shape": "C3-C4-N5-C6 -179°; C4-N5-C6-C7 162°; N5-C6-C7-O8 -55°; hydrogen bond N5-H···O18 2.09 Å", "delta_e_kj_per_mol": 4.57}
{"conformer": "3", "shape": "C3-C4-N5-C6 162°; C4-N5-C6-C7 167°; N5-C6-C7-O8 55°", "delta_e_kj_per_mol": 6.27}
{"conformer": "4", "shape": "C3-C4-N5-C6 -16°; C4-N5-C6-C7 -172°; N5-C6-C7-O8 -56°; hydrogen bond N5-H···O18 2.08 Å", "delta_e_kj_per_mol": 8.85}
{"conformer": "5", "shape": "C3-C4-N5-C6 -166°; C4-N5-C6-C7 180°; N5-C6-C7-O8 157°; hydrogen bond N5-H···O18 2.03 Å", "delta_e_kj_per_mol": 18.67}

**c1ccc(NC[C@H]2SCSC[C@H]3CCNC[C@H]32)nc1**

{"conformer": "1", "shape": "C3-C4-N5-C6 167°; C4-N5-C6-C7 -177°; N5-C6-C7-S8 54°; C11 on C12 equatorial; C7 on C17 axial", "delta_e_kj_per_mol": 0.00}
{"conformer": "2", "shape": "C3-C4-N5-C6 166°; C4-N5-C6-C7 175°; N5-C6-C7-S8 62°; C11 on C12 axial; C7 on C17 equatorial", "delta_e_kj_per_mol": 2.34}
{"conformer": "3", "shape": "C3-C4-N5-C6 -24°; C4-N5-C6-C7 -70°; N5-C6-C7-S8 147°; C11 on C12 equatorial; C7 on C17 axial; hydrogen bond N5-H···N15 2.06 Å", "delta_e_kj_per_mol": 3.74}
{"conformer": "4", "shape": "C3-C4-N5-C6 -20°; C4-N5-C6-C7 177°; N5-C6-C7-S8 62°; C11 on C12 axial; C7 on C17 equatorial", "delta_e_kj_per_mol": 5.11}

**c1ccc(NC[C@H]2SCSC[C@@H]3CCNC[C@@H]32)nc1**

{"conformer": "1", "shape": "C3-C4-N5-C6 -29°; C4-N5-C6-C7 -87°; N5-C6-C7-S8 -63°; C11 on C12 axial; C7 on C17 equatorial", "delta_e_kj_per_mol": 0.00}
{"conformer": "2", "shape": "C3-C4-N5-C6 20°; C4-N5-C6-C7 179°; N5-C6-C7-S8 -64°; C11 on C12 axial; C7 on C17 equatorial", "delta_e_kj_per_mol": 2.84}
{"conformer": "3", "shape": "C3-C4-N5-C6 167°; C4-N5-C6-C7 104°; N5-C6-C7-S8 172°; C11 on C12 axial; C7 on C17 equatorial", "delta_e_kj_per_mol": 3.27}
{"conformer": "4", "shape": "C3-C4-N5-C6 -20°; C4-N5-C6-C7 -66°; N5-C6-C7-S8 177°; C11 on C12 axial; C7 on C17 equatorial", "delta_e_kj_per_mol": 3.98}
{"conformer": "5", "shape": "C3-C4-N5-C6 165°; C4-N5-C6-C7 172°; N5-C6-C7-S8 56°; C11 on C12 axial; C7 on C17 equatorial", "delta_e_kj_per_mol": 6.79}